Bonds broken and formed (computed, gas phase, 298.15 K, bond dissociation enthalpies in kJ/mol, machine-learned potential, ±2 kJ/mol)

CCOC(=O)C(O)SC + OO (hydrogen peroxide) → CSC(O)C(=O)O + CCOO
Broken: C-O in CCOC(=O)C(O)SC 426.3, O-O in OO (hydrogen peroxide) 209.5
Formed: C-O in CSC(O)C(=O)O 460.3, O-O in CCOO 184.5
ΔH = 635.8 - 644.8 = -9.0 kJ/mol